## Acidities, calculated (gas phase, 298.15 K, from a machine-learned potential, ±2 kJ/mol)

### COC(=O)C1CCC1C=O

ion formed: atom, deprotonation enthalpy (kJ/mol)
COC(=O)C1CC[C-]1C=O: C, 1511
COC(=O)[C-]1CCC1C=O: C, 1523

### C[Si](C)(C)n1cc(O)nn1

C[Si](C)(C)n1cc([O-])nn1: O, 1467